# Geometry, computed (gas phase, Å, at the energy minimum)

26
C10H11F3N2
F -0.448 3.801 1.151
H 2.606 -2.074 0.810
H 1.041 3.338 -1.295
C -0.655 -3.901 0.260
C 0.581 -1.841 0.112
C -1.323 2.572 -0.672
F -1.699 2.112 1.616
C 0.743 -0.425 -0.197
F -2.575 3.906 0.797
H -2.230 2.025 -0.928
H 2.339 -4.465 1.351
H -1.247 3.437 -1.330
H 1.611 2.385 0.084
H -1.571 -4.459 0.112
C -1.510 3.099 0.739
C -0.283 0.404 -0.467
C 1.506 -3.907 0.943
C -0.604 -2.560 -0.084
H 1.767 1.746 -1.563
C 1.657 -2.562 0.636
N 0.372 -4.591 0.769
H -1.304 0.045 -0.421
C 1.132 2.330 -0.897
H -1.480 -2.096 -0.514
N -0.180 1.724 -0.838
H 1.755 -0.044 -0.173

Structure: CN(/C=C/c1ccncc1)CC(F)(F)F

31
C10H18O3
H -0.498 1.233 0.742
H 0.657 0.777 -5.848
C -0.942 -0.839 2.634
H 2.393 0.890 -4.142
H 0.531 -1.875 3.854
H 0.451 -0.135 4.148
H 2.094 2.682 -2.385
H -2.451 -2.283 3.199
H -1.318 1.272 2.978
C -1.764 -2.104 2.371
C 2.035 1.617 -2.175
C -0.074 0.805 -5.034
H -0.343 -0.222 -4.771
H -2.348 -2.006 1.455
C -0.144 -1.022 3.929
H 0.730 -1.501 1.355
C -1.875 0.358 2.773
H 1.375 -0.173 -3.153
O 1.970 -0.507 -0.596
C 1.581 0.872 -3.402
H -0.822 -1.197 4.765
H -2.565 0.192 3.600
H -2.463 0.509 1.868
C 0.037 -0.677 1.506
H 3.001 1.239 -1.850
C 1.167 0.369 -0.383
H -1.117 -2.976 2.271
C 0.142 0.366 0.681
O 0.432 1.500 -3.919
O 1.092 1.504 -1.103
H -0.962 1.333 -5.371

Structure: COCCOC(=O)/C=C/C(C)(C)C

35
C12H14FN5O2S
C 4.440 -0.804 -0.185
C -3.054 0.887 -2.566
N -3.418 -0.333 -2.933
H 3.077 1.367 -1.649
C 2.735 -0.389 1.148
O -2.933 1.464 1.838
H -3.482 -3.146 -0.514
F -2.264 2.403 -0.971
N -0.598 1.295 1.118
H 0.205 -0.319 0.047
C 3.198 -0.136 -0.123
C 1.459 0.103 1.736
H -0.716 2.249 0.808
N 3.672 -1.154 1.752
N -3.389 -1.325 -2.051
C -2.560 0.144 -0.344
C 1.321 1.452 -0.400
C 2.426 0.672 -1.117
H 5.136 -0.863 -1.005
C -2.624 1.155 -1.277
H -3.624 -2.171 0.970
H -2.041 -2.643 0.399
H 1.634 0.953 2.400
N 4.726 -1.420 0.956
H 1.979 0.021 -1.872
C -3.036 -2.349 0.072
H -3.104 1.667 -3.311
S -2.004 0.528 1.310
C -2.982 -1.126 -0.790
H 0.620 1.864 -1.130
H 1.757 2.290 0.151
C 0.562 0.565 0.586
H 3.660 -1.525 2.684
O -1.720 -0.709 1.952
H 0.943 -0.664 2.313

Structure: Cc1nncc(F)c1S(=O)(=O)N[C@H]1CCc2cn[nH]c2C1